Calculated deprotonation enthalpies (gas phase, 298.15 K, ±3 kJ/mol):

CN1CCC(C(=O)Nc2cnc(NN)o2)CC1C=NO:

ion formed: atom, deprotonation enthalpy (kJ/mol)
- CN1CCC(C(=O)[N-]c2cnc(NN)o2)CC1C=NO: N, 1400.1
- CN1CCC(C(=O)Nc2cnc(NN)o2)CC1C=N[O-]: O, 1426.5
- CN1CCC(C(=O)Nc2cnc([N-]N)o2)CC1C=NO: N, 1428.1
- CN1CC[C-](C(=O)Nc2cnc(NN)o2)CC1C=NO: C, 1526.9

CC(=O)OC1CCCC(S)O1:

- CC(=O)OC1CCCC([S-])O1: S, 1441.5
- [CH2-]C(=O)OC1CCCC(S)O1: C, 1529.0